Bonds broken and formed, calculated (gas phase, 298.15 K, bond dissociation enthalpies in kcal/mol, ±0.6 kcal/mol)

CCC1CCC(C(C)C)C([N+](=O)[O-])C1 + methane, C → ethane, CC + CC1CCC(C(C)C)C([N+](=O)[O-])C1; broken C-C in CCC1CCC(C(C)C)C([N+](=O)[O-])C1 89.8, C-H in methane, C 104.7; formed C-C in ethane, CC 90.0, C-H in CC1CCC(C(C)C)C([N+](=O)[O-])C1 99.5; ΔH 194.5 - 189.5 = 5.0 kcal/mol